Geometry (computed, isolated molecules, Å, at the energy minimum)

50
C19H26N4S
H 1.05 1.29 -4.35
C -0.66 -0.50 -3.31
C -0.20 -0.14 -1.88
H -2.58 0.47 3.65
H 1.01 -4.30 -5.50
N 2.48 -1.43 -5.15
H -1.05 2.61 0.11
C 1.32 -0.18 -1.69
H -0.82 -3.15 -4.23
H -1.17 -1.77 5.26
C -1.69 -1.97 4.33
H 0.79 2.60 2.49
H -0.47 1.97 -2.18
C 2.14 0.77 -2.55
C 0.04 1.27 6.70
H -1.59 -1.36 2.40
C -0.55 1.66 -0.06
C 1.88 0.64 -4.07
C 1.12 -3.28 -5.18
H 1.98 1.80 -2.25
C -1.50 0.32 3.53
H -0.61 -0.91 -1.21
C 0.10 -2.63 -4.47
H 1.65 -1.20 -1.87
H -1.50 -3.00 4.04
S 1.24 2.03 5.71
H -1.53 2.15 2.45
C -1.02 0.66 1.00
H 1.23 0.89 2.47
H -2.06 0.39 0.79
N -0.94 0.68 6.06
C -0.94 1.23 2.41
N 2.27 -2.70 -5.51
H 0.52 1.85 0.08
C 0.50 1.61 2.85
C 0.32 -1.33 -4.09
H 3.20 0.56 -2.36
H -1.62 -1.03 -3.26
C -0.82 1.20 -1.49
C 0.37 1.52 4.33
N -1.17 -1.09 3.29
H 2.76 0.96 -4.63
C 1.56 -0.77 -4.47
H -1.91 1.14 -1.64
H -2.76 -1.84 4.51
C -0.74 0.83 4.72
H 1.54 0.01 -0.64
H -0.84 0.42 -3.87
H 0.11 1.31 7.78
H -0.43 -0.25 0.94
SMILES: CN[C@H]1c2ncsc2C[C@H]1CCC[C@@H]1CCCc2nnccc2C1